Relaxed molecules: calculated positions (Å); atoms in the order of the SMILES, hydrogens last

**OB(O)[C@@H]1COO1**

Bonds of each atom but hydrogen, with their lengths:
O1: B2 1.354, H8 0.960
B2: O1 1.354, O3 1.356, C4 1.580
O3: B2 1.356, H9 0.963
C4: B2 1.580, C5 1.521, O7 1.466, H10 1.091
C5: C4 1.521, O6 1.447, H11 1.090, H12 1.087
O6: C5 1.447, O7 1.492
O7: C4 1.466, O6 1.492

Angles: O1–B2–O3 121°, O1–B2–C4 119°, O3–B2–C4 120°, B2–C4–C5 118°, B2–C4–O7 111°, C5–C4–O7 88°, C4–C5–O6 90°, C5–O6–O7 90°, C4–O7–O6 90°

atom x y z
O1 0.556 -1.550 1.491
B2 -0.174 -0.509 1.024
O3 -0.748 0.381 1.871
C4 -0.319 -0.310 -0.537
C5 0.742 0.500 -1.267
O6 -0.295 1.359 -1.798
O7 -1.271 0.763 -0.839
H8 0.612 -1.556 2.449
H9 -1.210 1.066 1.377
H10 -0.598 -1.210 -1.086
H11 1.415 1.064 -0.622
H12 1.294 0.004 -2.061

**C=CCOC(=O)OCC(=O)O**

Bonds of each atom but hydrogen, with their lengths:
C1: C2 1.331, H12 1.082, H13 1.080
C2: C1 1.331, C3 1.491, H14 1.084
C3: C2 1.491, O4 1.445, H15 1.088, H16 1.086
O4: C3 1.445, C5 1.325
C5: O4 1.325, O6 1.203, O7 1.341
O6: C5 1.203
O7: C5 1.341, C8 1.413
C8: O7 1.413, C9 1.512, H17 1.085, H18 1.087
C9: C8 1.512, O10 1.197, O11 1.345
O10: C9 1.197
O11: C9 1.345, H19 0.965

Angles: C1–C2–C3 123°, C2–C3–O4 111°, C3–O4–C5 114°, O4–C5–O6 127°, O4–C5–O7 108°, O6–C5–O7 125°, C5–O7–C8 113°, O7–C8–C9 111°, C8–C9–O10 126°, C8–C9–O11 110°, O10–C9–O11 124°

atom x y z
C1 1.334 3.407 0.489
C2 1.199 2.083 0.486
C3 0.690 1.324 1.664
O4 -0.507 0.585 1.333
C5 -0.286 -0.550 0.686
O6 0.782 -1.020 0.395
O7 -1.474 -1.115 0.424
C8 -1.377 -2.288 -0.358
C9 -1.018 -1.959 -1.789
O10 -0.892 -0.859 -2.244
O11 -0.876 -3.094 -2.497
H12 1.056 3.997 1.352
H13 1.730 3.935 -0.366
H14 1.477 1.497 -0.382
H15 1.435 0.622 2.034
H16 0.384 1.996 2.460
H17 -2.358 -2.751 -0.335
H18 -0.639 -2.978 0.044
H19 -0.659 -2.832 -3.400

**C#CCCSCC#N**

Bonds of each atom but hydrogen, with their lengths:
C1: C2 1.206, H9 1.062
C2: C1 1.206, C3 1.462
C3: C2 1.462, C4 1.529, H10 1.092, H11 1.090
C4: C3 1.529, S5 1.805, H12 1.091, H13 1.090
S5: C4 1.805, C6 1.815
C6: S5 1.815, C7 1.458, H14 1.085, H15 1.089
C7: C6 1.458, N8 1.156
N8: C7 1.156

Angles: C1–C2–C3 179°, C2–C3–C4 114°, C3–C4–S5 115°, C4–S5–C6 102°, S5–C6–C7 112°, C6–C7–N8 177°

atom x y z
C1 -0.147 2.450 -0.004
C2 0.502 1.558 0.483
C3 1.313 0.481 1.048
C4 1.052 -0.884 0.411
S5 -0.546 -1.627 0.801
C6 -1.641 -0.813 -0.396
C7 -1.169 -0.970 -1.766
N8 -0.747 -1.079 -2.837
H9 -0.711 3.240 -0.435
H10 2.366 0.733 0.907
H11 1.134 0.418 2.121
H12 1.171 -0.847 -0.673
H13 1.777 -1.601 0.795
H14 -1.747 0.243 -0.169
H15 -2.608 -1.302 -0.283

**C=CC[C@@H](C=C)S/C=C\[C@@H]1CO1**

Bonds of each atom but hydrogen, with their lengths:
C1: C2 1.332, H13 1.081, H14 1.083
C2: C1 1.332, C3 1.497, H15 1.084
C3: C2 1.497, C4 1.537, H16 1.091, H17 1.092
C4: C3 1.537, C5 1.491, S7 1.832, H18 1.090
C5: C4 1.491, C6 1.334, H19 1.085
C6: C5 1.334, H20 1.081, H21 1.082
S7: C4 1.832, C8 1.749
C8: S7 1.749, C9 1.338, H22 1.083
C9: C8 1.338, C10 1.471, H23 1.083
C10: C9 1.471, C11 1.467, O12 1.437, H24 1.084
C11: C10 1.467, O12 1.426, H25 1.083, H26 1.082
O12: C10 1.437, C11 1.426

Angles: C1–C2–C3 124°, C2–C3–C4 114°, C3–C4–C5 113°, C3–C4–S7 108°, C5–C4–S7 111°, C4–C5–C6 124°, C4–S7–C8 100°, S7–C8–C9 124°, C8–C9–C10 125°, C9–C10–C11 121°, C9–C10–O12 115°, C11–C10–O12 59°, C10–C11–O12 60°, C10–O12–C11 62°

C4 [C@@H]: H18, C5, S7 clockwise seen from C3
C8=C9 Z: S7 and C10 on the same side

atom x y z
C1 1.735 3.859 -0.657
C2 0.793 2.919 -0.720
C3 0.880 1.710 -1.599
C4 0.942 0.378 -0.835
C5 2.133 0.278 0.056
C6 3.003 -0.732 0.012
S7 -0.605 0.212 0.132
C8 -0.444 -1.449 0.656
C9 -1.477 -2.270 0.879
C10 -2.888 -1.931 0.641
C11 -3.938 -2.390 1.557
O12 -3.738 -3.040 0.304
H13 1.628 4.720 -0.013
H14 2.636 3.792 -1.254
H15 -0.095 3.019 -0.107
H16 1.774 1.775 -2.221
H17 0.015 1.676 -2.265
H18 0.949 -0.438 -1.558
H19 2.263 1.083 0.771
H20 3.855 -0.769 0.676
H21 2.886 -1.542 -0.696
H22 0.570 -1.772 0.859
H23 -1.286 -3.264 1.264
H24 -3.077 -1.036 0.059
H25 -4.855 -1.820 1.639
H26 -3.657 -2.973 2.424

**COC(C[SiH3])OC**

Bonds of each atom but hydrogen, with their lengths:
C1: O2 1.416, H8 1.090, H9 1.093, H10 1.085
O2: C1 1.416, C3 1.405
C3: O2 1.405, C4 1.515, O6 1.405, H11 1.095
C4: C3 1.515, Si5 1.877, H12 1.090, H13 1.091
Si5: C4 1.877, H14 1.479, H15 1.474, H16 1.477
O6: C3 1.405, C7 1.418
C7: O6 1.418, H17 1.089, H18 1.086, H19 1.091

Angles: C1–O2–C3 113°, O2–C3–C4 107°, O2–C3–O6 112°, C4–C3–O6 115°, C3–C4–Si5 111°, C3–O6–C7 115°

atom x y z
C1 -1.358 1.534 -1.023
O2 -0.376 0.990 -0.160
C3 -0.384 -0.415 -0.139
C4 0.572 -0.835 0.958
Si5 0.110 -0.060 2.604
O6 -0.112 -0.963 -1.404
C7 1.178 -0.671 -1.914
H8 -1.148 1.291 -2.065
H9 -2.350 1.154 -0.766
H10 -1.335 2.610 -0.885
H11 -1.397 -0.770 0.076
H12 0.557 -1.922 1.043
H13 1.590 -0.537 0.702
H14 -1.357 -0.129 2.777
H15 0.545 1.345 2.694
H16 0.747 -0.820 3.699
H17 1.943 -1.285 -1.440
H18 1.148 -0.901 -2.975
H19 1.428 0.383 -1.782

**CP(C)(=O)C[C@@H](O)CC(=O)O**

Bonds of each atom but hydrogen, with their lengths:
C1: P2 1.798, H12 1.090, H13 1.089, H14 1.087
P2: C1 1.798, C3 1.795, O4 1.487, C5 1.809
C3: P2 1.795, H15 1.088, H16 1.089, H17 1.087
O4: P2 1.487
C5: P2 1.809, C6 1.534, H18 1.092, H19 1.094
C6: C5 1.534, O7 1.420, C8 1.522, H20 1.096
O7: C6 1.420, H21 0.978
C8: C6 1.522, C9 1.519, H22 1.092, H23 1.087
C9: C8 1.519, O10 1.201, O11 1.341
O10: C9 1.201
O11: C9 1.341, H24 0.977

Angles: C1–P2–C3 106°, C1–P2–O4 113°, C1–P2–C5 106°, C3–P2–O4 114°, C3–P2–C5 106°, O4–P2–C5 111°, P2–C5–C6 111°, C5–C6–O7 111°, C5–C6–C8 112°, O7–C6–C8 107°, C6–C8–C9 114°, C8–C9–O10 123°, C8–C9–O11 115°, O10–C9–O11 122°

C6 [C@@H]: H20, O7, C8 clockwise seen from C5

atom x y z
C1 1.177 -2.428 0.620
P2 -0.308 -1.419 0.714
C3 -0.764 -1.392 2.450
O4 -1.389 -1.885 -0.194
C5 0.197 0.268 0.299
C6 0.217 0.471 -1.221
O7 -1.075 0.283 -1.780
C8 0.671 1.875 -1.596
C9 -0.160 2.981 -0.969
O10 0.323 3.953 -0.456
O11 -1.488 2.811 -1.036
H12 0.910 -3.459 0.851
H13 1.937 -2.085 1.321
H14 1.573 -2.393 -0.392
H15 -0.995 -2.405 2.773
H16 0.044 -0.992 3.061
H17 -1.650 -0.773 2.570
H18 1.178 0.487 0.727
H19 -0.525 0.957 0.746
H20 0.916 -0.242 -1.673
H21 -1.430 -0.551 -1.414
H22 0.604 1.975 -2.681
H23 1.705 2.036 -1.301
H24 -1.668 1.929 -1.416

**N#CCC(=O)/C=C(/O)c1ccc([N+](=O)[O-])cc1**

Bonds of each atom but hydrogen, with their lengths:
N1: C2 1.155
C2: N1 1.155, C3 1.459
C3: C2 1.459, C4 1.534, H18 1.087, H19 1.093
C4: C3 1.534, O5 1.214, C6 1.461
O5: C4 1.214
C6: C4 1.461, C7 1.347, H20 1.082
C7: C6 1.347, O8 1.353, C9 1.480
O8: C7 1.353, H21 0.960
C9: C7 1.480, C10 1.395, C17 1.396
C10: C9 1.395, C11 1.386, H22 1.080
C11: C10 1.386, C12 1.387, H23 1.078
C12: C11 1.387, N13 1.470, C16 1.384
N13: C12 1.470, O14 1.221, O15 1.221
O14: N13 1.221
O15: N13 1.221
C16: C12 1.384, C17 1.389, H24 1.077
C17: C9 1.396, C16 1.389, H25 1.082

Angles: N1–C2–C3 178°, C2–C3–C4 114°, C3–C4–O5 118°, C3–C4–C6 116°, O5–C4–C6 126°, C4–C6–C7 125°, C6–C7–O8 118°, C6–C7–C9 127°, O8–C7–C9 115°, C7–C9–C10 121°, C7–C9–C17 119°, C10–C9–C17 120°, C9–C10–C11 120°, C10–C11–C12 119°, C11–C12–N13 119°, C11–C12–C16 123°, N13–C12–C16 119°, C12–N13–O14 118°, C12–N13–O15 117°, O14–N13–O15 125°, C12–C16–C17 118°, C9–C17–C16 120°

C6=C7 E: C4 and O8 on opposite sides

atom x y z
N1 -2.280 -0.926 4.842
C2 -1.596 -0.122 4.372
C3 -0.736 0.876 3.744
C4 -0.457 0.599 2.261
O5 0.667 0.785 1.841
C6 -1.610 0.187 1.464
C7 -1.579 -0.071 0.142
O8 -2.760 -0.294 -0.479
C9 -0.388 -0.129 -0.734
C10 0.664 -1.000 -0.452
C11 1.744 -1.091 -1.316
C12 1.752 -0.295 -2.452
N13 2.897 -0.385 -3.370
O14 3.787 -1.171 -3.086
O15 2.885 0.333 -4.358
C16 0.724 0.579 -2.759
C17 -0.359 0.651 -1.892
H18 0.219 0.928 4.260
H19 -1.221 1.852 3.821
H20 -2.573 0.127 1.954
H21 -2.594 -0.593 -1.376
H22 0.637 -1.599 0.446
H23 2.569 -1.757 -1.123
H24 0.779 1.182 -3.650
H25 -1.171 1.334 -2.102

**CC(=O)[C@@H](CN)CF**

Bonds of each atom but hydrogen, with their lengths:
C1: C2 1.504, H9 1.086, H10 1.089, H11 1.090
C2: C1 1.504, O3 1.212, C4 1.521
O3: C2 1.212
C4: C2 1.521, C5 1.527, C7 1.517, H12 1.095
C5: C4 1.527, N6 1.462, H13 1.090, H14 1.092
N6: C5 1.462, H15 1.010, H16 1.012
C7: C4 1.517, F8 1.392, H17 1.089, H18 1.085
F8: C7 1.392

Angles: C1–C2–O3 122°, C1–C2–C4 117°, O3–C2–C4 121°, C2–C4–C5 112°, C2–C4–C7 109°, C5–C4–C7 112°, C4–C5–N6 110°, C4–C7–F8 109°

C4 [C@@H]: H12, C5, C7 clockwise seen from C2

atom x y z
C1 -0.490 1.992 -0.857
C2 -0.957 0.908 0.075
O3 -1.676 1.145 1.021
C4 -0.502 -0.514 -0.218
C5 0.998 -0.592 -0.493
N6 1.746 -0.007 0.619
C7 -0.926 -1.419 0.923
F8 -0.501 -2.718 0.661
H9 -1.071 2.892 -0.679
H10 -0.578 1.684 -1.898
H11 0.561 2.193 -0.652
H12 -1.023 -0.839 -1.125
H13 1.225 -0.014 -1.389
H14 1.255 -1.632 -0.703
H15 2.725 0.067 0.380
H16 1.699 -0.609 1.431
H17 -0.483 -1.104 1.867
H18 -2.005 -1.433 1.038